**Computed geometry and vibrations (isolated molecules, Å, at the energy minimum)**

C[Si](C)(C)[C@H]1N[C@H]1/C=C\[C@]12CCSCS[C@@]13CCO[C@H]3CCS2, C17H29NOS3Si:

52
C17H29NOS3Si
C -0.47 -3.99 -2.91
H -2.66 -2.31 -1.32
O -1.81 -3.73 -2.48
C 0.46 -3.17 -2.02
H 0.09 1.19 4.27
H 0.84 -3.76 -1.19
H 1.61 3.21 -0.54
C 1.82 3.86 0.31
H -1.13 -4.70 -0.26
H 1.31 -2.75 -2.55
H 0.68 1.00 -1.34
H 1.83 4.89 -0.05
C -1.18 3.85 0.95
H 0.08 4.81 3.79
C -1.77 -2.95 -1.30
C -1.83 -3.88 -0.10
H -1.93 -0.30 -0.37
C -1.00 0.54 1.26
S 0.19 -2.60 1.21
C 0.55 -0.68 -3.75
H 2.82 3.63 0.67
C -0.48 -2.10 -1.44
S -0.91 -0.85 -2.73
H -2.18 -2.40 1.47
H 1.80 4.85 3.43
H -0.26 -5.06 -2.84
C -1.50 -3.22 1.23
C 1.57 0.37 -1.29
S 2.09 -0.10 -2.96
H -2.83 -4.31 -0.07
C 0.81 4.94 2.99
C -1.04 -0.34 0.25
H 0.78 -1.62 -4.26
H -0.39 -3.69 -3.96
C -0.01 -1.38 -0.15
C 1.40 -0.78 -0.29
C 0.05 0.71 2.28
H 1.79 1.84 2.88
C 0.79 2.00 2.50
N -0.31 1.57 3.41
H 0.24 0.04 -4.50
H -1.54 -3.95 2.05
H -1.34 3.19 0.09
H 1.68 -0.40 0.69
H 2.11 -1.58 -0.53
H 2.40 1.00 -0.96
H -1.32 4.88 0.61
Si 0.54 3.65 1.66
H 0.71 5.95 2.59
H -1.94 3.63 1.70
H 0.61 -0.19 2.52
H -1.85 1.20 1.37

Harmonic vibrations (cm^-1): 18, 26, 40, 60, 78, 91, 101, 112, 141, 148, 153, 159, 160, 173, 182, 196, 208, 215, 221, 230, 241, 246, 261, 270, 300, 307, 311, 340, 349, 361, 373, 409, 432, 434, 452, 499, 525, 562, 584, 645, 659, 664, 678, 680, 700, 702, 706, 714, 724, 738, 764, 767, 782, 799, 824, 839, 845, 852, 864, 866, 870, 873, 889, 918, 919, 938, 941, 965, 986, 998, 1002, 1019, 1039, 1056, 1063, 1093, 1108, 1114, 1129, 1146, 1157, 1163, 1174, 1198, 1209, 1218, 1226, 1235, 1241, 1250, 1260, 1280, 1284, 1286, 1293, 1300, 1308, 1318, 1329, 1337, 1358, 1362, 1372, 1387, 1394, 1398, 1450, 1458, 1460, 1463, 1463, 1467, 1471, 1473, 1473, 1481, 1484, 1487, 1520, 1537, 1689, 3026, 3027, 3028, 3041, 3042, 3047, 3048, 3050, 3056, 3059, 3070, 3072, 3084, 3092, 3096, 3105, 3108, 3109, 3110, 3111, 3113, 3116, 3118, 3123, 3131, 3158, 3162, 3182, 3509
Zero-point energy: 1145.7 kJ/mol
Entropy at 298.15 K (vibrations below 60 cm^-1 counted as 60): 706.6 J/(mol K)
Rotational constants (GHz): 0.329, 0.133, 0.110

C[Si](C)(C)[C@H]1N[C@H]1/C=C\[C@@]12CCSCS[C@]13CCO[C@H]3CCS2, C17H29NOS3Si:

52
C17H29NOS3Si
C 0.56 0.06 3.81
H 3.21 -0.82 2.58
H -0.27 -1.36 -1.25
H -0.12 1.92 5.86
O -0.14 0.01 5.03
C 0.08 -0.44 -0.80
N 0.04 1.19 -2.77
H -1.72 1.65 -0.66
H -2.69 -0.10 0.61
H -1.59 2.51 3.50
H -3.99 0.07 1.79
H 2.60 -2.72 -3.22
S -1.99 -0.25 2.93
H 0.49 2.49 -0.02
H 1.31 -3.80 -3.76
H -0.10 3.04 1.53
H -0.88 0.75 -2.84
C 1.07 0.16 -3.11
C -0.44 0.74 2.85
H -1.73 1.22 5.51
H 0.72 -0.38 -6.23
H 1.38 0.78 3.93
S -3.04 2.16 1.26
Si 0.64 -1.43 -3.99
H -1.74 -0.86 -4.42
H 2.14 -1.50 1.36
C 1.20 -1.24 -5.76
H 1.22 -3.03 -2.17
C -1.22 -1.71 -3.98
H -0.69 -1.10 1.01
C 0.15 0.90 1.40
C -0.67 1.98 3.73
H 1.50 1.15 -1.20
C 1.19 -1.21 3.31
H 0.18 2.65 3.64
H 2.28 -1.08 -5.81
C -0.22 2.26 0.78
H -1.62 -1.88 -2.98
H 1.71 -1.71 4.12
H -1.74 3.35 -0.26
C 2.19 -0.81 2.20
H 1.97 0.65 -3.50
C -0.71 1.34 5.14
H 0.43 -1.89 2.92
C 0.78 0.50 -1.69
C -1.61 2.36 0.16
C 1.52 -2.88 -3.21
H 0.97 -2.12 -6.35
C -0.19 -0.28 0.51
S 2.00 0.89 1.55
H -1.46 -2.58 -4.58
C -2.97 0.38 1.55

Harmonic vibrations (cm^-1): 12, 34, 47, 60, 83, 103, 123, 137, 141, 148, 162, 164, 170, 172, 182, 189, 200, 203, 213, 220, 228, 242, 250, 263, 273, 303, 324, 340, 350, 379, 383, 398, 432, 450, 476, 519, 536, 565, 594, 604, 653, 665, 678, 680, 688, 698, 702, 706, 714, 731, 760, 775, 776, 782, 799, 817, 841, 845, 859, 864, 867, 873, 880, 896, 922, 946, 961, 977, 992, 1010, 1012, 1023, 1038, 1048, 1082, 1093, 1108, 1115, 1134, 1162, 1180, 1183, 1199, 1218, 1221, 1232, 1236, 1241, 1242, 1260, 1261, 1282, 1290, 1290, 1292, 1298, 1303, 1308, 1335, 1340, 1348, 1357, 1369, 1373, 1382, 1435, 1453, 1456, 1457, 1460, 1462, 1470, 1472, 1473, 1478, 1482, 1490, 1504, 1510, 1523, 1678, 2996, 3025, 3027, 3028, 3040, 3054, 3054, 3060, 3061, 3066, 3070, 3099, 3103, 3106, 3107, 3108, 3112, 3113, 3114, 3114, 3118, 3121, 3124, 3127, 3147, 3154, 3170, 3184, 3455
Zero-point energy: 1146.9 kJ/mol
Entropy at 298.15 K (vibrations below 60 cm^-1 counted as 60): 703.4 J/(mol K)
Rotational constants (GHz): 0.354, 0.120, 0.106

FC/C=C\CS, C4H7FS:

13
C4H7FS
H -1.35 -1.90 -0.64
H 1.19 0.19 1.87
H 1.08 -0.48 -2.29
C -0.14 1.54 0.82
C -0.66 -1.07 -0.80
C 0.25 -0.91 0.37
H -1.26 -0.18 -1.00
H -0.80 1.56 -0.05
C 0.48 0.21 1.06
F 0.86 2.49 0.60
H -0.71 1.88 1.69
H 0.79 -1.80 0.66
S 0.26 -1.53 -2.30

Harmonic vibrations (cm^-1): 31, 71, 199, 237, 276, 333, 509, 559, 690, 771, 815, 970, 1002, 1008, 1021, 1050, 1124, 1219, 1266, 1269, 1293, 1389, 1449, 1485, 1521, 1713, 2705, 3064, 3075, 3122, 3142, 3163, 3182
Zero-point energy: 267.5 kJ/mol
Entropy at 298.15 K (vibrations below 60 cm^-1 counted as 60): 359.8 J/(mol K)
Rotational constants (GHz): 5.952, 1.187, 1.086

FC[C@H](Cl)CCl, C3H5Cl2F:

11
C3H5Cl2F
H 0.99 -1.80 0.69
C -0.62 1.07 -0.38
H -1.26 -0.89 0.13
C 0.89 -0.91 0.08
H 1.72 -0.24 0.25
Cl 0.95 -1.43 -1.63
H -1.52 1.57 -0.06
C -0.43 -0.23 0.37
F 0.45 1.91 -0.14
Cl -0.50 0.07 2.13
H -0.65 0.87 -1.45

Harmonic vibrations (cm^-1): 78, 140, 202, 239, 295, 368, 608, 714, 771, 900, 950, 1022, 1096, 1150, 1199, 1241, 1288, 1323, 1383, 1425, 1492, 1507, 3074, 3106, 3114, 3136, 3183
Zero-point energy: 209.4 kJ/mol
Entropy at 298.15 K (vibrations below 60 cm^-1 counted as 60): 351.1 J/(mol K)
Rotational constants (GHz): 3.272, 1.391, 1.082

NC/C=C(/O)CBr, C4H8BrNO:

15
C4H8BrNO
H -2.57 -1.75 -0.44
H 2.07 0.13 1.94
C -0.62 -1.14 -0.61
H -0.33 -2.07 -1.12
H 1.58 2.26 -0.64
H -2.15 -0.57 0.61
Br -0.63 2.81 0.33
C 0.48 -0.72 0.32
H -0.77 -0.39 -1.39
H 0.29 1.34 -1.45
C 0.71 1.64 -0.50
O 1.95 0.86 1.32
C 1.02 0.50 0.39
H 0.79 -1.47 1.05
N -1.82 -1.43 0.17

Harmonic vibrations (cm^-1): 22, 60, 148, 163, 266, 316, 389, 417, 480, 499, 534, 698, 823, 851, 862, 894, 981, 1047, 1127, 1154, 1178, 1224, 1243, 1275, 1329, 1408, 1448, 1489, 1521, 1655, 1732, 3016, 3066, 3130, 3146, 3207, 3497, 3587, 3830
Zero-point energy: 321.3 kJ/mol
Entropy at 298.15 K (vibrations below 60 cm^-1 counted as 60): 390.1 J/(mol K)
Rotational constants (GHz): 2.244, 1.029, 0.781

O=[N+]([O-])C1=C[C@H]1c1ccc(F)cc1, C9H6FNO2:

19
C9H6FNO2
N -3.00 -0.02 -1.44
C 0.69 -0.37 -0.70
C 2.25 1.01 1.15
C 0.11 0.09 0.48
C -1.98 -1.49 0.45
F 4.09 0.76 -0.29
C -2.31 -0.48 -0.27
C 2.79 0.54 -0.03
H 2.88 1.55 1.85
C 2.04 -0.15 -0.97
C 0.91 0.78 1.40
O -3.75 -0.82 -1.98
H 0.09 -0.90 -1.43
H -2.00 -2.54 0.67
O -2.78 1.13 -1.79
C -1.33 -0.14 0.79
H -1.68 0.38 1.67
H 2.50 -0.49 -1.88
H 0.46 1.15 2.32

Harmonic vibrations (cm^-1): 23, 33, 52, 117, 172, 234, 267, 314, 404, 419, 423, 488, 534, 549, 629, 653, 677, 733, 776, 790, 813, 830, 855, 859, 923, 957, 976, 986, 1033, 1066, 1115, 1178, 1199, 1265, 1281, 1311, 1324, 1373, 1389, 1457, 1555, 1586, 1645, 1661, 1794, 3117, 3181, 3182, 3218, 3218, 3303
Zero-point energy: 346.5 kJ/mol
Entropy at 298.15 K (vibrations below 60 cm^-1 counted as 60): 437.8 J/(mol K)
Rotational constants (GHz): 2.056, 0.383, 0.360